Calculated forces (eV/Å, ±0.009) and positions (Å), distorted molecules. Atoms in the order of the SMILES, hydrogens last

# C#CCN[C@@H](C(=O)O)[S@](C)=O

Energy above the relaxed shape: 5.556 eV

Forces:
C1 -0.964 0.715 -3.998
C2 0.211 -1.246 6.848
C3 2.988 6.486 -0.422
N4 -3.994 -3.460 -0.758
C5 3.211 4.592 1.134
C6 1.384 5.755 -1.159
O7 -5.555 -2.666 -2.105
O8 -10.357 -10.155 -4.072
S9 -1.093 2.130 4.579
C10 -12.978 -3.929 1.983
O11 1.347 -1.519 0.639
H12 0.032 -0.264 -2.009
H13 0.678 -2.022 0.035
H14 -1.066 -2.247 -0.635
H15 0.641 0.278 0.760
H16 0.665 -0.442 0.355
H17 13.446 5.303 4.856
H18 7.007 2.453 -6.877
H19 1.643 1.706 0.140
H20 2.754 -1.465 0.707

Positions:
C1 -1.431 1.073 3.171
C2 -1.646 1.130 1.902
C3 -1.951 0.884 0.503
N4 -0.545 0.974 -0.201
C5 0.211 -0.196 0.225
C6 -0.228 -1.573 -0.032
O7 -1.204 -1.614 -0.649
O8 0.742 -2.351 -0.096
S9 1.997 0.201 -0.689
C10 1.677 -0.150 -2.236
O11 2.916 -0.782 -0.143
H12 -1.364 1.232 4.283
H13 -2.499 1.876 0.200
H14 -2.496 0.058 0.264
H15 -0.150 1.884 -0.152
H16 0.505 -0.003 1.254
H17 1.452 -2.074 0.150
H18 2.271 0.096 -2.880
H19 1.154 -1.203 -2.380
H20 0.630 0.540 -2.464

# CN(CC(C)(C)C)C(=O)CCF

Energy above the relaxed shape: 0.241 eV

Forces:
C1 0.010 -0.013 -0.004
N2 -0.021 0.008 -0.020
C3 0.247 -0.020 0.260
C4 0.084 0.417 0.693
C5 1.188 -3.871 -4.198
C6 -0.043 0.014 -0.040
C7 -0.044 0.012 -0.026
C8 -0.008 0.018 0.006
O9 -0.004 -0.016 0.007
C10 0.024 -0.005 0.002
C11 0.014 0.026 -0.006
F12 -0.007 -0.009 0.006
H13 0.002 -0.002 0.003
H14 0.000 0.004 0.006
H15 -0.006 0.006 0.017
H16 -0.014 0.048 0.033
H17 -0.002 -0.011 -0.012
H18 -0.075 0.919 0.098
H19 -0.664 0.175 0.608
H20 -0.600 2.311 2.653
H21 -0.010 -0.007 -0.013
H22 0.000 -0.001 -0.001
H23 -0.040 -0.004 -0.007
H24 0.012 0.000 0.002
H25 -0.024 0.023 -0.033
H26 -0.003 -0.009 -0.021
H27 0.001 -0.008 -0.005
H28 -0.006 0.005 -0.001
H29 -0.008 -0.003 -0.003
H30 -0.004 -0.008 -0.004

Positions:
C1 1.429 -1.583 0.040
N2 0.363 -0.678 -0.351
C3 -0.903 -0.777 0.367
C4 -1.093 0.242 1.500
C5 -0.014 0.155 2.622
C6 -2.452 -0.045 2.134
C7 -1.078 1.664 0.946
C8 0.373 -0.032 -1.550
O9 -0.598 0.581 -1.973
C10 1.658 -0.083 -2.351
C11 1.507 0.699 -3.633
F12 2.711 0.635 -4.329
H13 1.334 -2.556 -0.449
H14 2.403 -1.166 -0.198
H15 1.386 -1.735 1.114
H16 -1.705 -0.652 -0.358
H17 -0.968 -1.787 0.781
H18 0.014 -0.909 2.980
H19 0.983 0.313 2.138
H20 -0.174 0.801 3.371
H21 -2.649 0.657 2.945
H22 -2.488 -1.055 2.547
H23 -3.252 0.053 1.400
H24 -0.121 1.893 0.478
H25 -1.853 1.800 0.195
H26 -1.241 2.379 1.755
H27 1.921 -1.117 -2.580
H28 2.483 0.331 -1.769
H29 0.728 0.285 -4.267
H30 1.286 1.745 -3.438

# N#C[C@@H](F)CC(F)F

Energy above the relaxed shape: 2.592 eV

Forces:
N1 -1.824 0.455 5.143
C2 2.488 -0.768 -7.514
C3 4.567 0.127 7.442
F4 -6.660 0.142 -2.773
C5 6.028 -2.001 -8.092
C6 -3.434 2.632 0.470
F7 -0.586 -0.385 0.726
F8 0.914 0.878 0.913
H9 0.098 -0.844 -0.500
H10 -2.293 0.221 1.055
H11 -0.569 1.354 2.144
H12 1.271 -1.810 0.988

Positions:
N1 1.318 -0.198 -3.041
C2 0.825 -0.008 -1.943
C3 -0.047 0.509 -0.969
F4 -1.277 0.454 -1.128
C5 0.103 -0.548 0.388
C6 -0.539 -0.166 1.565
F7 -0.253 -0.988 2.561
F8 -0.074 1.072 1.869
H9 0.250 1.538 -0.634
H10 1.290 -0.629 0.401
H11 -0.093 -1.512 -0.251
H12 -1.643 0.147 1.352

# CN(/C=C/C1CCC1)Cc1cccs1

Energy above the relaxed shape: 7.608 eV

Forces:
C1 4.860 3.412 -4.300
N2 2.145 -4.573 -0.817
C3 3.790 4.620 8.034
C4 -2.611 4.668 3.739
C5 3.364 -4.002 1.660
C6 -1.835 -1.935 0.696
C7 -3.793 -2.643 4.423
C8 3.998 5.782 -1.098
C9 -5.743 -11.931 -12.031
C10 4.702 3.560 -4.930
C11 1.160 -1.148 -1.458
C12 -4.541 3.203 3.779
C13 0.683 -10.091 -0.098
S14 -2.478 6.423 1.502
H15 -0.311 -0.542 1.265
H16 -0.843 -1.382 0.236
H17 -1.761 -1.859 1.461
H18 -1.619 -0.880 -2.095
H19 -3.167 -1.693 -4.504
H20 -1.034 -0.226 -2.059
H21 0.318 0.941 1.496
H22 -0.077 0.527 -1.833
H23 0.806 0.592 -0.607
H24 0.244 0.679 -0.660
H25 -0.617 -0.887 -0.628
H26 -0.566 -0.924 -2.705
H27 5.919 7.943 10.086
H28 -2.463 2.006 1.821
H29 -0.348 0.656 0.623
H30 0.405 -1.243 -0.223
H31 1.412 0.949 -0.774

Positions:
C1 0.864 -0.948 -1.938
N2 1.565 -0.074 -0.991
C3 0.727 0.721 -0.431
C4 -0.462 1.099 -0.647
C5 -1.211 2.274 0.140
C6 -2.585 1.939 0.657
C7 -2.984 3.443 0.247
C8 -1.866 3.313 -0.617
C9 2.489 -0.784 -0.054
C10 1.781 -2.143 0.740
C11 2.192 -3.431 0.498
C12 1.508 -4.345 1.226
C13 0.446 -3.472 2.110
S14 0.617 -1.997 1.776
H15 0.547 -0.265 -2.794
H16 1.761 -1.307 -2.480
H17 0.108 -1.594 -1.728
H18 1.303 1.228 0.536
H19 -0.800 0.738 -1.483
H20 -0.546 2.596 1.060
H21 -3.035 1.209 -0.118
H22 -2.688 1.555 1.744
H23 -4.064 3.468 0.011
H24 -2.846 3.939 1.217
H25 -1.244 4.266 -0.650
H26 -2.125 3.061 -1.568
H27 2.872 -0.372 0.611
H28 3.373 -1.399 -0.735
H29 2.921 -3.756 -0.271
H30 1.426 -5.384 1.301
H31 -0.389 -3.953 2.711

# N#CC[C@@H]1CC[C@H](C(=O)O)C1=O

Energy above the relaxed shape: 0.309 eV

Forces:
N1 1.770 -0.440 0.320
C2 -1.886 0.482 -0.223
C3 0.558 0.811 -0.797
C4 -0.638 -0.397 1.295
C5 0.849 1.193 0.350
C6 -0.401 -1.660 -2.476
C7 -0.355 0.909 0.725
C8 -0.154 0.643 0.039
O9 -0.636 0.631 0.421
O10 1.141 -1.816 -0.609
C11 1.726 -0.355 2.068
O12 -1.316 0.064 -2.519
H13 -0.476 -0.666 0.256
H14 -0.006 -0.235 0.069
H15 0.473 0.535 -0.471
H16 -0.204 -0.830 0.170
H17 -0.324 -0.270 -0.223
H18 0.521 1.367 -0.241
H19 -0.484 -0.289 1.735
H20 0.010 -0.274 0.043
H21 -0.168 0.598 0.066

Positions:
N1 3.768 -1.797 -0.981
C2 2.678 -1.539 -1.198
C3 1.284 -1.156 -1.429
C4 0.928 0.149 -0.744
C5 0.963 0.112 0.791
C6 -0.045 1.187 1.252
C7 -1.210 0.966 0.226
C8 -2.107 -0.158 0.682
O9 -1.845 -1.326 0.500
O10 -3.225 0.326 1.347
C11 -0.518 0.564 -1.058
O12 -0.985 0.564 -2.132
H13 0.629 -1.929 -1.100
H14 1.139 -1.006 -2.503
H15 1.565 0.947 -1.062
H16 0.663 -0.837 1.171
H17 1.963 0.346 1.192
H18 0.353 2.147 1.106
H19 -0.362 1.102 2.238
H20 -1.799 1.877 0.068
H21 -3.656 -0.511 1.612

# FC(F)/C=N/C[SiH3]

Energy above the relaxed shape: 0.716 eV

Forces:
F1 2.275 -0.247 0.241
C2 -3.163 -0.921 -2.943
F3 0.013 -0.232 0.771
C4 -0.675 4.438 2.719
N5 1.929 -3.157 -0.512
C6 -2.477 -0.308 -1.141
Si7 1.979 2.189 0.970
H8 0.352 0.804 0.741
H9 -0.022 -0.875 -1.130
H10 0.171 -0.744 0.368
H11 0.307 1.123 1.054
H12 -0.442 -0.115 -0.588
H13 -0.437 -1.118 0.239
H14 0.192 -0.837 -0.788

Positions:
F1 2.943 -1.275 1.326
C2 1.741 -0.883 1.644
F3 1.103 -1.962 2.179
C4 1.009 -0.638 0.296
N5 0.450 0.558 0.148
C6 -0.161 0.762 -1.131
Si7 -2.137 0.766 -0.810
H8 1.670 -0.060 2.303
H9 1.000 -1.449 -0.374
H10 0.048 1.765 -1.566
H11 -0.032 -0.067 -1.919
H12 -2.784 1.117 -2.048
H13 -2.468 -0.476 -0.215
H14 -2.445 1.880 0.224